## Reaction energies, calculated (isolated molecules, 298.15 K, from a machine-learned potential, ±3 kJ/mol)

reaction: type; heat of reaction (kJ/mol)
Nc1ncn(C=NO)n1 + hydrogen ([H][H]) = Nc1ncn(CNO)n1: hydrogenation of the C=N bond; -67.6
Nc1ncn(C=NO)n1 + chlorine (ClCl) = Nc1nc(Cl)n(C=NO)n1 + hydrogen chloride (Cl): chlorination of the aromatic ring; -98.2